Conformers, calculated (gas phase, atoms numbered as in the SMILES, hydrogens last, from a machine-learned potential, ±0.1 kcal/mol)

C1CC1[C@@H]1CN=NN1

{"conformer": "1", "shape": "C2-C3-C4-C5 -95°", "energy_above_the_lowest_kcal_per_mol": 0.00}
{"conformer": "2", "shape": "C2-C3-C4-C5 -159°", "energy_above_the_lowest_kcal_per_mol": 1.10}
{"conformer": "3", "shape": "C2-C3-C4-C5 29°", "energy_above_the_lowest_kcal_per_mol": 1.21}
{"conformer": "4", "shape": "C2-C3-C4-C5 72°", "energy_above_the_lowest_kcal_per_mol": 1.39}
{"conformer": "5", "shape": "C2-C3-C4-C5 -30°", "energy_above_the_lowest_kcal_per_mol": 2.76}

C=C(C)[C@@H]1CN=NN1

{"conformer": "1", "shape": "C1-C2-C4-C5 -128°", "energy_above_the_lowest_kcal_per_mol": 0.00}
{"conformer": "2", "shape": "C1-C2-C4-C5 95°", "energy_above_the_lowest_kcal_per_mol": 0.51}
{"conformer": "3", "shape": "C1-C2-C4-C5 14°", "energy_above_the_lowest_kcal_per_mol": 1.98}

C=C(C)N1CCN=N1

{"conformer": "1", "shape": "C1-C2-N4-C5 13°", "energy_above_the_lowest_kcal_per_mol": 0.00}
{"conformer": "2", "shape": "C1-C2-N4-C5 -140°", "energy_above_the_lowest_kcal_per_mol": 3.18}